**Enthalpies of isomers (calculated, gas phase, 298.15 K, from a machine-learned potential, ±0.2 kcal/mol)**

C7H9NO2S2:

| isomer | ΔH relative to the lowest isomer listed (kcal/mol) |
| --- | --- |
| CS(=O)(=O)[C@H]1N[C@H]1c1cccs1 | 3.0 |
| CS(=O)(=O)[C@H]1N[C@@H]1c1cccs1 | 0.0 |

C11H17FO3:

| isomer | ΔH relative to the lowest isomer listed (kcal/mol) |
| --- | --- |
| COC(=O)[C@H]1CCC[C@H]2CO[C@H](F)C[C@H]21 | 6.3 |
| COC(=O)[C@H]1CCC[C@H]2CO[C@@H](F)C[C@H]21 | 5.7 |
| COC(=O)[C@H]1CCC[C@H]2CO[C@H](F)C[C@@H]21 | 0.6 |
| COC(=O)[C@H]1CCC[C@@H]2CO[C@H](F)C[C@H]21 | 0.0 |

C7H10N2O:

| isomer | ΔH relative to the lowest isomer listed (kcal/mol) |
| --- | --- |
| C#CCCC(=O)/N=C\CN | 1.8 |
| C#CCCC(=O)/N=C/CN | 0.0 |